Tautomeric equilibria (computed, gas phase, 298.15 K, machine-learned potential, ±0.5 kcal/mol):

{"tautomer_a": "O=CC(CC1CC1)=[N+]([O-])O", "tautomer_b": "O=CC(CC1CC1)[N+](=O)[O-]", "delta_h_a_to_b_kcal_per_mol": -2.9, "delta_g_a_to_b_kcal_per_mol": -4.2}
{"tautomer_a": "O=[N+]([O-])C(=CO)CC1CC1", "tautomer_b": "O=CC(CC1CC1)[N+](=O)[O-]", "delta_h_a_to_b_kcal_per_mol": 0.7, "delta_g_a_to_b_kcal_per_mol": -0.8}
{"tautomer_a": "CS(=O)(=O)COC(O)=CC1CC1", "tautomer_b": "CS(=O)(=O)COC(=O)CC1CC1", "delta_h_a_to_b_kcal_per_mol": -23.0, "delta_g_a_to_b_kcal_per_mol": -23.0}
{"tautomer_a": "C#CC=CCNC(=C)O", "tautomer_b": "C#CC=CCNC(C)=O", "delta_h_a_to_b_kcal_per_mol": -24.8, "delta_g_a_to_b_kcal_per_mol": -25.6}
{"tautomer_a": "C#CC=CCN=C(C)O", "tautomer_b": "C#CC=CCNC(C)=O", "delta_h_a_to_b_kcal_per_mol": -13.1, "delta_g_a_to_b_kcal_per_mol": -13.4}
{"tautomer_a": "C=CCC(C=C)N=CCCO", "tautomer_b": "C=CCC(C=C)NC=CCO", "delta_h_a_to_b_kcal_per_mol": 6.4, "delta_g_a_to_b_kcal_per_mol": 6.9}
{"tautomer_a": "C=CC(CC(Cl)C=C)=C(O)O", "tautomer_b": "C=CC(Cl)CC(C=C)C(=O)O", "delta_h_a_to_b_kcal_per_mol": -18.1, "delta_g_a_to_b_kcal_per_mol": -19.1}
{"tautomer_a": "N=C1CC=C(F)O1", "tautomer_b": "Nc1ccc(F)o1", "delta_h_a_to_b_kcal_per_mol": -0.2, "delta_g_a_to_b_kcal_per_mol": -0.5}
{"tautomer_a": "N=C(O)C=C=CCS", "tautomer_b": "NC(=O)C=C=CCS", "delta_h_a_to_b_kcal_per_mol": -12.2, "delta_g_a_to_b_kcal_per_mol": -12.5}
{"tautomer_a": "COC(O)=COC(=O)C(N)F", "tautomer_b": "COC(=O)COC(=O)C(N)F", "delta_h_a_to_b_kcal_per_mol": -27.3, "delta_g_a_to_b_kcal_per_mol": -28.1}
{"tautomer_a": "COC(=O)COC(O)C(=N)F", "tautomer_b": "COC(=O)COC(=O)C(N)F", "delta_h_a_to_b_kcal_per_mol": -16.7, "delta_g_a_to_b_kcal_per_mol": -17.2}
{"tautomer_a": "COC(O)=COC(O)C(=N)F", "tautomer_b": "COC(=O)COC(=O)C(N)F", "delta_h_a_to_b_kcal_per_mol": -41.5, "delta_g_a_to_b_kcal_per_mol": -42.0}
{"tautomer_a": "COC(O)=COC(O)=C(N)F", "tautomer_b": "COC(=O)COC(=O)C(N)F", "delta_h_a_to_b_kcal_per_mol": -58.8, "delta_g_a_to_b_kcal_per_mol": -58.4}